Bonds broken and formed (calculated, gas phase, 298.15 K, bond dissociation enthalpies in kcal/mol, from a machine-learned potential, ±0.5 kcal/mol)

Fc1ccoc1 + C → Cc1occc1F + [H][H]
Broken: C-H in Fc1ccoc1 122.0, C-H in C 104.7
Formed: C-C in Cc1occc1F 115.5, H-H in [H][H] 104.1
ΔH = 226.7 - 219.6 = 7.1 kcal/mol

C#CCC(=O)F + BrBr → O=C(F)CBr + C#CBr
Broken: C-C in C#CCC(=O)F 117.9, Br-Br in BrBr 46.0
Formed: C-Br in O=C(F)CBr 61.0, C-Br in C#CBr 95.3
ΔH = 163.9 - 156.3 = 7.6 kcal/mol

CN(C)CC(=O)CC(O)c1ccc(Cl)cc1 + C → CC(=O)CN(C)C + CC(O)c1ccc(Cl)cc1
Broken: C-C in CN(C)CC(=O)CC(O)c1ccc(Cl)cc1 86.5, C-H in C 104.7
Formed: C-C in CC(=O)CN(C)C 83.0, C-H in CC(O)c1ccc(Cl)cc1 103.2
ΔH = 191.2 - 186.2 = 5.0 kcal/mol